A relaxed molecule: computed positions (Å); atoms in no particular order

atom x y z
C1 1.301 0.637 2.466
H2 0.934 -1.612 -1.807
C3 -1.184 2.504 -1.044
N4 -3.659 1.656 -0.987
H5 0.238 0.458 2.469
C6 -0.206 1.446 -0.612
H7 1.738 1.118 3.326
C8 2.104 0.302 1.458
C9 -0.539 0.220 -0.222
H10 0.157 -1.290 1.131
O11 1.778 -0.330 0.300
C12 -2.572 2.047 -1.018
C13 0.508 -1.915 -0.856
H14 -1.174 -3.064 -0.020
C15 0.456 -0.831 0.183
H16 -1.099 3.378 -0.396
H17 -0.715 -3.520 -1.740
H18 -1.578 -0.089 -0.208
C19 -0.444 -3.020 -0.820
H20 -0.953 2.843 -2.055
H21 3.162 0.518 1.471
H22 0.834 1.744 -0.616
O23 0.913 -3.201 -0.405

Bonds of each atom but hydrogen, with their lengths:
C1: H5 1.078, H7 1.078, C8 1.332
C3: C6 1.504, C12 1.462, H16 1.091, H20 1.091
N4: C12 1.156
C6: C3 1.504, C9 1.329, H22 1.082
C8: C1 1.332, O11 1.359, H21 1.080
C9: C6 1.329, C15 1.503, H18 1.084
O11: C8 1.359, C15 1.419
C12: C3 1.462, N4 1.156
C13: H2 1.085, C15 1.502, C19 1.459, O23 1.422
C15: C9 1.503, H10 1.095, O11 1.419, C13 1.502
C19: C13 1.459, H14 1.084, H17 1.082, O23 1.431
O23: C13 1.422, C19 1.431

Double bonds: C1=C8, C6=C9
Triple bond: N4#C12

C15 [C@@H]: H10, C9, C13 clockwise seen from O11
C9=C6 E: C15 and C3 on opposite sides

SMILES: C=CO[C@@H](/C=C/CC#N)[C@@H]1CO1

Atoms in the order of the SMILES: C1, C8, O11, C15, C9, C6, C3, C12, N4, C13, C19, O23